A distorted molecule: calculated forces (eV/Å, ±0.009) and positions (Å); atoms in the order of the SMILES, hydrogens last

C=CC/C(CC(C)C)=N/O

Energy above the relaxed shape: 0.40 eV

Forces:
C1 -0.57 1.68 -0.14
C2 2.03 0.86 0.47
C3 -1.14 -2.42 -2.15
C4 0.23 1.18 1.36
C5 -0.28 -0.15 0.45
C6 0.67 -0.22 -1.94
C7 1.37 -1.13 1.82
C8 0.31 0.39 1.44
N9 0.00 -0.30 -0.48
O10 -0.20 -0.02 -0.27
H11 -0.24 -0.20 -0.06
H12 -0.83 -0.95 -0.07
H13 -0.60 -0.86 -0.09
H14 0.52 0.19 1.15
H15 1.01 1.15 0.16
H16 0.04 0.01 -0.19
H17 -0.37 -0.27 0.10
H18 -0.37 0.14 0.49
H19 0.31 0.09 -0.38
H20 -1.37 0.94 -0.43
H21 -0.21 0.05 -0.23
H22 0.17 0.01 -0.43
H23 -0.61 -0.09 -0.90
H24 -0.06 -0.10 -0.05
H25 0.17 0.04 0.37

Positions:
C1 2.01 -2.36 -1.59
C2 0.68 -2.13 -1.74
C3 0.05 -0.74 -1.84
C4 -0.88 -0.54 -0.72
C5 -0.26 -0.30 0.64
C6 0.31 1.11 0.86
C7 1.01 1.21 2.17
C8 -0.75 2.18 0.71
N9 -2.13 -0.44 -0.98
O10 -2.93 -0.20 0.15
H11 2.47 -3.33 -1.47
H12 2.72 -1.49 -1.56
H13 -0.01 -2.93 -1.72
H14 -0.53 -0.73 -2.82
H15 0.81 -0.02 -1.91
H16 0.53 -1.03 0.82
H17 -0.99 -0.43 1.43
H18 1.06 1.25 0.05
H19 0.31 1.02 3.00
H20 1.87 0.45 2.31
H21 1.47 2.18 2.36
H22 -1.52 2.06 1.50
H23 -1.20 2.16 -0.25
H24 -0.30 3.17 0.85
H25 -3.80 -0.20 -0.28

Bond to hydrogen, length, relaxed length, force on H away from its neighbour:
C1–H11 1.08 1.08 0.07
C1–H12 1.12 1.09 -1.26
C2–H13 1.06 1.08 1.04
C3–H14 1.14 1.09 -1.25
C3–H15 1.05 1.10 1.51
C5–H16 1.09 1.09 -0.01
C5–H17 1.08 1.08 0.35
C6–H18 1.11 1.09 -0.59
C7–H19 1.10 1.08 -0.50
C7–H20 1.16 1.09 -1.69
C7–H21 1.09 1.09 -0.08
C8–H22 1.11 1.09 -0.43
C8–H23 1.06 1.09 1.08
C8–H24 1.10 1.09 -0.12
O10–H25 0.97 0.97 -0.32